# Computed bonds broken and formed (gas phase, 298.15 K, bond dissociation enthalpies in kJ/mol, machine-learned potential, ±2 kJ/mol)

N#CC=C(O)CCO + BrBr (bromine) → OCCBr + N#CC=C(O)Br
Broken: C-C in N#CC=C(O)CCO 454.8, Br-Br in BrBr (bromine) 192.5
Formed: C-Br in OCCBr 302.7, C-Br in N#CC=C(O)Br 333.6
ΔH = 647.3 - 636.3 = 11.0 kJ/mol